Calculated electron affinities of radicals (isolated molecules, 298.15 K, ±2 kJ/mol)

| radical | anion | electron affinity (kJ/mol) |
| --- | --- | --- |
| [CH2]C(=O)Oc1cccc(C=CCCC)c1 | [CH2-]C(=O)Oc1cccc(C=CCCC)c1 | 214.0 |
| CCCC=Cc1cccc([O])c1 | CCCC=Cc1cccc([O-])c1 | 224.5 |
| [CH2]S(=O)(=O)c1cccc(C=CCCC)c1 | [CH2-]S(=O)(=O)c1cccc(C=CCCC)c1 | 229.5 |
| CCCC=Cc1cccc([S])c1 | CCCC=Cc1cccc([S-])c1 | 231.9 |